Geometry, computed (gas phase, Å, at the energy minimum)

**N#Cc1ccc(C/C=N/O)cc1, C9H8N2O**

20
N#Cc1ccc(C/C=N/O)cc1
C -1.588 2.113 -3.015
H -0.127 -0.513 2.745
C 0.648 0.589 -0.465
O 1.891 -0.061 3.862
C -0.037 -0.589 -0.160
H 2.822 -0.007 4.086
H 1.498 -1.923 0.523
C -1.241 -0.857 -0.806
H 1.579 0.807 0.040
C 0.533 -1.546 0.860
H -2.691 -0.185 -2.246
H 0.679 2.387 -1.639
C 0.147 1.478 -1.402
H -0.139 -2.397 0.973
C -1.061 1.196 -2.046
N 1.911 -0.723 2.627
C -1.757 0.025 -1.746
N -2.015 2.853 -3.797
H -1.782 -1.766 -0.575
C 0.729 -0.882 2.184

Rotational constants (GHz): 2.779, 0.391, 0.357

**NC(=O)/C(CC(F)(F)F)=N/O, C4H5F3N2O2**

16
NC(=O)/C(CC(F)(F)F)=N/O
O 1.751 -1.134 -1.138
H 0.282 2.011 0.341
F -0.887 0.343 -2.207
N 0.739 -2.494 0.372
O -0.908 0.820 2.021
F -2.030 1.317 -0.669
H -1.262 0.523 2.863
N -0.301 -0.320 1.522
H 0.179 -2.540 1.203
C -0.854 1.326 -1.303
C 0.993 -1.299 -0.202
F -0.767 2.483 -1.967
C 0.310 1.174 -0.351
H 1.276 -3.285 0.072
H 1.218 1.199 -0.949
C 0.262 -0.124 0.391

Rotational constants (GHz): 1.526, 0.880, 0.653

**NC(=O)/C(CCCO)=N/O, C5H10N2O3**

20
NC(=O)/C(CCCO)=N/O
H 0.182 0.972 -1.627
H 1.375 0.060 1.203
C -0.448 -0.719 0.491
H -0.038 -3.354 -1.520
O 2.148 1.264 -1.051
H -0.045 0.496 2.163
O 1.428 -1.489 -0.738
N -1.707 -0.921 0.613
H 0.803 2.450 0.967
C 0.260 -1.677 -0.427
H 2.171 0.304 -0.945
H -0.803 2.035 0.370
C 0.334 0.371 1.150
H -1.430 -2.800 -0.620
H 0.728 2.636 -1.465
C 0.238 1.707 0.403
H -3.224 -0.267 1.457
N -0.459 -2.726 -0.862
C 0.790 1.647 -1.013
O -2.305 0.012 1.452

Rotational constants (GHz): 1.573, 1.175, 0.750

**NC(=O)/C(CCCO)=N\O, C5H10N2O3**

20
NC(=O)/C(CCCO)=N\O
H -0.563 1.375 -1.818
C 0.642 -0.871 1.124
O -2.280 1.152 1.066
O 2.787 -0.818 -0.735
N 1.489 -0.708 -1.251
H 2.681 -1.106 1.132
H -0.844 -1.068 -1.928
H 3.320 -0.794 -1.533
H -0.351 1.756 0.619
N 1.845 -1.074 1.686
C -1.342 1.682 0.155
C 0.546 -0.727 -0.381
C -1.262 0.883 -1.137
H -1.544 -1.092 -0.310
H 1.869 -1.171 2.684
O -0.383 -0.815 1.791
H -1.664 2.697 -0.073
H -1.862 0.384 1.473
C -0.837 -0.577 -0.957
H -2.246 0.894 -1.608

Rotational constants (GHz): 1.994, 0.974, 0.744

**NC(=O)/C(CCc1ccccc1)=N/O, C10H12N2O2**

26
NC(=O)/C(CCc1ccccc1)=N/O
C -3.394 1.469 -0.163
C 0.297 0.574 -0.287
H 0.886 0.432 -1.194
O 1.778 0.685 2.694
H -1.644 2.013 0.955
H -1.010 -0.694 -2.291
H 2.364 1.045 3.364
H -4.057 2.079 0.435
H -3.422 -0.630 -2.819
H -4.954 0.756 -1.455
C -3.037 -0.052 -1.990
C 2.893 -1.533 0.072
C -3.899 0.727 -1.225
C -1.163 0.656 -0.633
H 0.010 -0.464 1.588
H 0.624 1.501 0.185
O 2.416 -2.047 -0.924
H 4.813 -2.134 -0.180
C 0.572 -0.601 0.666
H 0.259 -1.526 0.187
C 2.026 -0.703 0.982
N 4.186 -1.657 0.440
C -1.680 -0.087 -1.694
C -2.035 1.432 0.129
N 2.639 -0.101 1.931
H 4.531 -1.140 1.227

Rotational constants (GHz): 1.458, 0.332, 0.277

**NC(=O)/C(CCc1ccccc1)=N\O, C10H12N2O2**

26
NC(=O)/C(CCc1ccccc1)=N\O
C 1.236 -0.275 -1.627
C 0.059 -0.359 1.630
H -2.216 -3.354 0.783
H 2.148 -0.046 -2.177
C 0.401 -1.196 0.570
O 2.395 2.117 -0.789
H -0.535 3.194 -0.423
H 0.700 0.480 1.871
H 2.287 -0.240 0.253
H -1.336 0.067 3.203
C -1.089 -0.591 2.381
H 0.958 3.896 0.142
H 0.633 -0.967 -2.212
C 0.443 0.989 -1.466
O -1.476 2.144 -1.763
N -0.754 0.950 -1.921
C 1.176 2.142 -0.814
H -2.807 -1.850 2.659
H -0.181 -2.936 -0.544
H -2.325 1.911 -2.144
C -1.582 -2.511 1.022
N 0.447 3.117 -0.232
H 2.156 -1.832 -0.478
C 1.610 -0.908 -0.277
C -1.915 -1.667 2.077
C -0.434 -2.275 0.276

Rotational constants (GHz): 1.086, 0.475, 0.448